Conformers of C=C/C=C(\CC(=O)O)C(=O)c1ccc(C#N)cc1 (calculated, isolated molecules, atoms numbered as in the SMILES, hydrogens last, ±0.4 kJ/mol)

conformer: shape | ΔE (kJ/mol)
- 1: C1-C2-C3-C4 179°; C3-C4-C5-C6 82°; C4-C5-C6-O7 -112°; C5-C6-O8-H25 -2°; C3-C4-C9-O10 -148°; hydrogen bond O8-H···O10 1.84 Å | 0.0
- 2: C1-C2-C3-C4 -179°; C3-C4-C5-C6 -113°; C4-C5-C6-O7 0°; C5-C6-O8-H25 179°; C3-C4-C9-O10 -147° | 0.0
- 3: C1-C2-C3-C4 180°; C3-C4-C5-C6 -92°; C4-C5-C6-O7 25°; C5-C6-O8-H25 -178°; C3-C4-C9-O10 156° | 4.9
- 4: C1-C2-C3-C4 -179°; C3-C4-C5-C6 -121°; C4-C5-C6-O7 -171°; C5-C6-O8-H25 -180°; C3-C4-C9-O10 -151° | 6.9
- 5: C1-C2-C3-C4 179°; C3-C4-C5-C6 -103°; C4-C5-C6-O7 -152°; C5-C6-O8-H25 179°; C3-C4-C9-O10 155° | 8.9